Snake of single atoms of C, C12, calculated

Start (Å):
C 0.07 0.10 0.02
C 0.86 1.26 0.07
C 2.14 2.13 -0.01
C 3.35 1.19 0.03
C 4.18 -0.04 0.01
C 5.01 -1.59 0.06
C 6.47 -2.15 0.02
C 7.44 -0.84 0.02
C 8.21 0.43 0.02
C 9.23 1.63 0.04
C 10.56 1.98 -0.01
C 11.57 0.62 0.02

Relaxed: C12
Energy released: 18.0 eV, ±2%

Spring of single atoms of Ca and F, Ca12F12

Start (Å):
Ca (2.46, 1.84, 0.41); F (0.80, 2.94, 0.92); Ca (-1.04, 2.69, 1.26); F (-2.59, 1.53, 1.61); Ca (-2.92, -0.17, 1.96); F (-2.24, -2.02, 2.36); Ca (-0.72, -2.98, 2.89); F (1.29, -2.82, 3.27); Ca (2.69, -1.42, 3.55); F (3.09, 0.61, 4.04); Ca (2.23, 2.17, 4.42); F (0.29, 3.03, 4.85); Ca (-1.49, 2.59, 5.17); F (-2.83, 1.16, 5.74); Ca (-2.93, -0.73, 6.09); F (-1.81, -2.27, 6.56); Ca (0.08, -3.13, 6.93); F (1.80, -2.41, 7.35); Ca (2.96, -0.91, 7.73); F (2.88, 1.00, 8.12); Ca (1.69, 2.63, 8.64); F (-0.24, 3.06, 8.99); Ca (-2.00, 2.21, 9.37); F (-3.04, 0.65, 9.83)

Relaxed: Ca12F12
Energy released: 1086 kJ/mol, ±2%